## Bond dissociation enthalpy by substituent, calculated (gas phase, 298.15 K, machine-learned potential, ±0.02 eV)

substituent: molecule, product, bond dissociation enthalpy (eV)
oxiranyl: CS(=O)(=O)c1cccc(CC2CO2)c1, CS(=O)(=O)c1[c]ccc(CC2CO2)c1 + [H], 4.968
2-oxopropyl: CC(=O)CCc1cccc(S(C)(=O)=O)c1, CC(=O)CCc1cc[c]c(S(C)(=O)=O)c1 + [H], 4.968
H: Cc1cccc(S(C)(=O)=O)c1, Cc1cc[c]c(S(C)(=O)=O)c1 + [H], 4.975
chloromethyl: CS(=O)(=O)c1cccc(CCCl)c1, CS(=O)(=O)c1[c]ccc(CCCl)c1 + [H], 4.975
allyl: C=CCCc1cccc(S(C)(=O)=O)c1, C=CCCc1cc[c]c(S(C)(=O)=O)c1 + [H], 4.979

bromo: CS(=O)(=O)CCCCBr, CS(=O)(=O)CC[CH]CBr + [H], 4.232
amino: CS(=O)(=O)CCCCN, CS(=O)(=O)CC[CH]CN + [H], 4.234
vinyl: C=CCCCCS(C)(=O)=O, C=CC[CH]CCS(C)(=O)=O + [H], 4.308
methoxy: COCCCCS(C)(=O)=O, COC[CH]CCS(C)(=O)=O + [H], 4.320
nitro: CS(=O)(=O)CCCC[N+](=O)[O-], CS(=O)(=O)CC[CH]C[N+](=O)[O-] + [H], 4.336

trifluoromethyl: FC(F)(F)C(=S)Cc1cccs1, FC(F)(F)C(=S)[CH]c1cccs1 + [H], 2.977
H: S=CCc1cccs1, S=C[CH]c1cccs1 + [H], 3.057
allyl: C=CCC(=S)Cc1cccs1, C=CCC(=S)[CH]c1cccs1 + [H], 3.272
phenoxy: S=C(Cc1cccs1)Oc1ccccc1, S=C([CH]c1cccs1)Oc1ccccc1 + [H], 3.348
dimethylamino: CN(C)C(=S)Cc1cccs1, CN(C)C(=S)[CH]c1cccs1 + [H], 3.560